# Conformers, computed (gas phase, atoms numbered as in the SMILES, hydrogens last, from a machine-learned potential, ±0.004 eV)

## C[C@H]1C[C@H](O)[C@H](OC(F)(F)F)N1

| conformer | shape | relative energy (eV) |
| --- | --- | --- |
| 1 | C3-C4-O5-H20 -76°; C4-C6-O7-C8 155°; C6-O7-C8-F9 176°; hydrogen bond O5-H···O7 2.14 Å | 0.000 |
| 2 | C3-C4-O5-H20 -143°; C4-C6-O7-C8 151°; C6-O7-C8-F9 -65°; hydrogen bond O5-H···O7 1.99 Å | 0.011 |
| 3 | C3-C4-O5-H20 77°; C4-C6-O7-C8 155°; C6-O7-C8-F9 175° | 0.053 |
| 4 | C3-C4-O5-H20 -168°; C4-C6-O7-C8 111°; C6-O7-C8-F9 -56° | 0.115 |
| 5 | C3-C4-O5-H20 -81°; C4-C6-O7-C8 94°; C6-O7-C8-F9 65° | 0.146 |

## C[C@H]1C[C@H](O)[C@@H](OC(F)(F)F)N1

| conformer | shape | relative energy (eV) |
| --- | --- | --- |
| 1 | C3-C4-O5-H20 -64°; C4-C6-O7-C8 -103°; C6-O7-C8-F9 58° | 0.000 |
| 2 | C3-C4-O5-H20 175°; C4-C6-O7-C8 -100°; C6-O7-C8-F9 175° | 0.060 |
| 3 | C3-C4-O5-H20 63°; C4-C6-O7-C8 -103°; C6-O7-C8-F9 57° | 0.084 |
| 4 | C3-C4-O5-H20 169°; C4-C6-O7-C8 -93°; C6-O7-C8-F9 -66° | 0.086 |
| 5 | C3-C4-O5-H20 174°; C4-C6-O7-C8 -156°; C6-O7-C8-F9 69° | 0.135 |

## C[C@H]1C[C@@H](O)[C@H](OC(F)(F)F)N1

| conformer | shape | relative energy (eV) |
| --- | --- | --- |
| 1 | C3-C4-O5-H20 62°; C4-C6-O7-C8 104°; C6-O7-C8-F9 -56° | 0.000 |
| 2 | C3-C4-O5-H20 -169°; C4-C6-O7-C8 94°; C6-O7-C8-F9 -53° | 0.047 |
| 3 | C3-C4-O5-H20 -169°; C4-C6-O7-C8 66°; C6-O7-C8-F9 -95° | 0.121 |
| 4 | C3-C4-O5-H20 -171°; C4-C6-O7-C8 86°; C6-O7-C8-F9 -179° | 0.147 |

## C=CC[C@H]1N[C@H]1NC(C)=O

| conformer | shape | relative energy (eV) |
| --- | --- | --- |
| 1 | C1-C2-C3-C4 -122°; C2-C3-C4-N5 -157°; N5-C6-N7-C8 162°; C6-N7-C8-C9 179° | 0.000 |
| 2 | C1-C2-C3-C4 -122°; C2-C3-C4-N5 -157°; N5-C6-N7-C8 163°; C6-N7-C8-C9 178° | 0.002 |
| 3 | C1-C2-C3-C4 14°; C2-C3-C4-N5 -155°; N5-C6-N7-C8 179°; C6-N7-C8-C9 180° | 0.009 |
| 4 | C1-C2-C3-C4 -115°; C2-C3-C4-N5 86°; N5-C6-N7-C8 162°; C6-N7-C8-C9 -180° | 0.053 |
| 5 | C1-C2-C3-C4 119°; C2-C3-C4-N5 -156°; N5-C6-N7-C8 176°; C6-N7-C8-C9 -180° | 0.056 |